Geometry (calculated, gas phase, Å, at the energy minimum)

37
C13H14N6O4
O 1.226 1.216 2.841
O 0.481 -1.437 3.018
C -1.292 -2.814 -0.701
N 0.864 5.407 -4.011
C 1.182 2.491 1.154
O -1.226 -1.866 -1.456
H -0.324 -0.772 0.024
H -2.236 -4.014 -2.166
N -0.239 -1.359 0.844
H -1.187 -4.927 -1.059
C 0.189 -3.876 1.114
C 0.673 4.204 -3.373
C -1.756 -3.196 1.799
H -2.756 -4.368 -0.503
H -1.645 -2.608 2.703
N 1.524 2.506 2.414
C -1.908 -4.114 -1.137
C -0.750 -2.697 0.719
N 0.680 1.291 0.711
O 1.731 4.757 0.672
H 0.325 3.329 -3.892
H 1.676 6.003 -0.979
H 0.642 -4.431 0.294
H 0.631 2.481 -1.209
H 1.535 7.269 -3.232
C 0.315 -0.860 1.961
H -2.804 -3.226 1.507
N 1.379 5.633 -1.868
H 0.962 -3.519 1.786
C -0.980 -4.530 1.885
C 1.285 6.234 -3.086
C 1.326 3.682 0.268
N 0.956 3.413 -1.006
C 0.736 0.570 1.788
C 0.989 4.336 -2.048
H -1.457 -5.336 1.334
H -0.748 -4.876 2.888
SMILES: CC(=O)C1(NC(=O)c2nc(C(=O)Nc3cnc[nH]3)no2)CCC1

46
C14H24N6O2
H -2.238 2.258 -2.741
C -0.969 1.843 -0.330
H 0.993 1.151 3.298
H -0.845 3.321 1.198
H 1.238 3.064 1.973
H 0.819 -5.197 -2.477
H -0.388 2.447 -1.039
O 3.125 -2.031 1.119
H 0.064 -2.658 1.137
C -2.462 2.136 -0.588
H -2.872 0.701 -2.201
C 2.678 -1.108 0.482
H -2.732 3.885 0.708
H -2.169 4.257 -0.922
H -1.269 -0.271 0.005
N 0.209 -4.279 -0.648
H 3.282 0.882 -0.048
N -0.369 -6.310 -1.090
H -3.907 2.116 -2.197
H 1.509 2.179 0.490
C -0.665 0.375 -0.642
C -0.558 2.279 1.083
H 1.055 -0.374 -1.443
H -0.347 -0.342 1.914
H -3.846 3.794 -0.644
C 1.140 -0.888 0.483
H 3.394 -0.293 -1.343
C 0.743 -0.381 1.869
O 1.436 -2.655 -1.687
H 1.068 -1.138 2.584
N 0.505 -2.213 0.348
H -0.991 0.164 -1.659
H 2.417 0.894 2.329
H 4.587 -0.348 -0.026
N 0.758 0.021 -0.562
C 0.939 2.174 1.417
N -0.860 -5.925 0.127
C 1.328 0.967 2.275
C -2.890 1.772 -2.011
H -1.153 1.726 1.820
C -2.818 3.601 -0.338
C 0.289 -5.277 -1.547
N -0.521 -4.718 0.400
C 0.786 -2.970 -0.714
C 3.549 -0.148 -0.273
H -3.045 1.522 0.109
SMILES: CC(=O)[C@@]1(NC(=O)n2cnnn2)CCCC[C@H](C(C)C)CN1

18
C6H9NO2
H 2.157 -1.256 -0.921
H -1.963 -0.486 1.195
H 0.380 0.950 -2.202
C -1.140 -1.142 1.479
H 0.955 1.514 1.044
H -1.517 -2.118 1.767
O -1.861 1.602 -0.351
O 0.025 -2.380 -0.191
H 2.467 0.556 -0.851
H -0.626 -0.677 2.320
C -0.206 -1.302 0.314
H 0.106 -0.866 -2.274
H -0.845 2.853 0.887
N 0.236 1.174 0.430
C 0.533 -0.021 -1.758
C 0.434 -0.066 -0.249
C -0.895 1.918 0.310
C 1.759 -0.253 -0.949
SMILES: CC(=O)C1(NC=O)CC1

29
C7H13N3O5S
H -0.107 4.052 -0.563
O -2.950 -2.644 -0.333
H 0.569 -1.094 1.371
H 2.158 -1.280 -0.051
H 0.799 2.853 -1.541
C -1.259 -0.819 0.314
C 0.551 0.699 0.122
N 1.965 0.759 0.226
O 0.128 0.253 -1.222
H 2.335 1.606 -0.188
C 2.715 -0.372 -0.294
H 3.704 -0.864 -2.015
H 3.670 -0.421 0.228
S -2.119 -2.289 0.768
N -3.058 -1.784 2.001
H -0.406 0.253 2.004
H -0.945 2.753 -1.440
O -2.054 0.193 -0.324
H -2.867 -2.278 2.859
C -1.031 -0.459 -1.078
C -0.049 3.015 -0.878
H -1.347 -1.014 -1.947
N 2.997 -0.208 -1.713
O -0.295 2.506 1.440
H 2.159 -0.370 -2.255
C 0.018 2.133 0.337
C -0.108 -0.284 1.108
O -1.139 -3.175 1.306
H -4.034 -1.720 1.759
SMILES: CC(=O)[C@@]1(NCN)C[C@@]2(S(N)(=O)=O)O[C@H]2O1

32
C10H15N3OS3
H -1.187 -0.752 -1.991
C 0.838 2.053 -1.264
N -5.324 -0.521 -1.675
H 1.646 2.454 -0.652
H -1.391 0.701 0.176
H 0.747 -2.114 -0.879
S 2.736 1.635 3.051
C 2.987 -0.763 1.698
O 1.066 -0.085 -2.268
H -4.132 -2.191 -2.035
N -1.005 -0.231 0.078
C -4.180 -1.179 -1.662
N -3.438 0.775 -0.737
H 0.554 -2.149 0.887
H 0.955 2.397 -2.287
H 1.984 0.919 3.897
H 0.401 0.041 2.153
C 0.878 0.561 1.318
H 2.889 1.156 0.772
H -0.098 2.433 -0.854
C -3.092 -0.440 -1.125
C 0.864 0.544 -1.251
C 1.001 -1.609 0.050
H 2.517 -1.309 2.519
C 0.464 -0.183 0.046
S 2.799 -1.682 0.157
H 0.467 1.571 1.306
H 4.055 -0.702 1.896
H -1.677 -1.989 -0.843
C -1.675 -0.913 -1.021
S -5.029 0.946 -1.040
C 2.379 0.625 1.579
SMILES: CC(=O)[C@@]1(NCc2cnsn2)CSC[C@H](S)C1

23
C6H12ClN3O
C -0.929 0.863 -0.965
Cl -0.009 -0.134 2.847
N 1.926 0.736 -0.966
H 0.112 2.635 -1.469
H -1.207 -2.308 1.533
H 1.252 -2.964 -0.067
C -0.044 -1.400 -0.181
C -0.943 -0.098 1.321
H -0.255 -1.682 -1.208
H -1.768 0.587 1.490
H -1.664 2.752 -1.588
C -0.056 0.142 0.063
H 2.372 -0.177 -0.996
C -0.835 2.361 -1.007
N 1.216 -2.000 0.233
O -1.702 0.240 -1.660
C -1.245 -1.512 0.793
H -0.830 2.776 -0.001
H 1.300 -2.005 1.242
H 1.682 0.422 1.020
H -2.193 -1.531 0.260
N 1.177 0.850 0.253
H 2.642 1.448 -0.946
SMILES: CC(=O)[C@@]1(NN)[C@H](Cl)C[C@@H]1N